Calculated positions (Å), a relaxed molecule. Atoms in the order of the SMILES, hydrogens last

C1: at (4.421, 1.641, 2.454)
O2: at (3.567, 2.370, 1.604)
C3: at (2.329, 1.710, 1.442)
C4: at (1.483, 2.566, 0.558)
C5: at (0.238, 2.307, 0.144)
C6: at (-0.478, 1.079, 0.522)
O7: at (-0.033, 0.194, 1.218)
O8: at (-1.715, 1.063, -0.008)
C9: at (-2.498, -0.119, 0.265)
C10: at (-2.241, -1.187, -0.754)
C11: at (-2.971, -1.205, -1.941)
C12: at (-2.734, -2.168, -2.914)
C13: at (-1.753, -3.113, -2.672)
F14: at (-1.515, -4.050, -3.604)
C15: at (-1.011, -3.130, -1.505)
C16: at (-1.261, -2.158, -0.544)
H17: at (3.981, 1.526, 3.449)
H18: at (4.628, 0.647, 2.046)
H19: at (5.350, 2.197, 2.534)
H20: at (2.473, 0.717, 1.002)
H21: at (1.843, 1.553, 2.411)
H22: at (1.956, 3.487, 0.241)
H23: at (-0.287, 3.000, -0.495)
H24: at (-2.273, -0.465, 1.271)
H25: at (-3.527, 0.225, 0.214)
H26: at (-3.737, -0.459, -2.108)
H27: at (-3.292, -2.199, -3.836)
H28: at (-0.257, -3.890, -1.361)
H29: at (-0.687, -2.142, 0.371)

SMILES: COC/C=C\C(=O)OCc1ccc(F)cc1